Geometry of Nc1csc(NS(=O)(=O)c2cccc([N+](=O)[O-])c2)c1, C10H9N3O4S2 (computed, gas phase, Å, at the energy minimum)

Rotational constants (GHz): 0.368, 0.341, 0.229

28
C10H9N3O4S2
O -0.12 3.06 -0.35
C -0.67 0.20 2.75
S 1.58 -1.82 -1.03
H -2.83 1.33 -2.49
C 0.24 -0.82 -1.58
H -0.70 -2.41 -2.65
C -0.94 1.24 -1.50
H 2.08 1.92 3.05
C 0.18 0.51 -1.16
C 1.44 -0.39 1.97
H 0.55 -3.18 0.41
H 0.61 2.30 3.70
H 0.98 0.95 -0.58
O 1.63 -3.00 -1.82
H -2.68 -1.03 -3.28
S -1.00 -1.19 1.79
N -1.04 2.63 -1.02
O -2.04 3.25 -1.33
N 1.10 -2.33 0.47
H -1.46 0.67 3.32
C 0.66 0.52 2.75
C -1.89 -0.61 -2.68
C 0.67 -1.37 1.40
O 2.70 -0.97 -0.85
C -1.98 0.71 -2.25
H 2.50 -0.33 1.82
N 1.24 1.55 3.48
C -0.79 -1.38 -2.34